Electron affinities of radicals (calculated, gas phase, 298.15 K, ±0.02 eV):

| radical | anion | electron affinity (eV) |
| --- | --- | --- |
| [CH2]C(=O)NN1CCC(SC)C1 | [CH2-]C(=O)NN1CCC(SC)C1 | 1.918 |
| CSC1CCN([N]C(C)=O)C1 | CSC1CCN([N-]C(C)=O)C1 | 1.976 |
| [S]C1C=CC=C1 | [S-]C1C=CC=C1 | 2.208 |